Calculated conformers (gas phase, atoms numbered as in the SMILES, hydrogens last, ±0.004 eV):

**C[C@@H]1[C@H]2CCCC[C@@H]2CCC[C@@H]1[C@@H](C)c1ccccc1**

conformer: shape | relative energy (eV)
1: C11-C12-C13-C14 55°; C12-C13-C15-C16 -62°; C2 on C3 equatorial; C9 on C8 equatorial | 0.000
2: C11-C12-C13-C14 158°; C12-C13-C15-C16 83°; C2 on C3 equatorial; C9 on C8 equatorial | 0.044
3: C11-C12-C13-C14 -71°; C12-C13-C15-C16 78°; C2 on C3 equatorial; C9 on C8 equatorial | 0.109
4: C11-C12-C13-C14 64°; C12-C13-C15-C16 128° | 0.153
5: C11-C12-C13-C14 45°; C12-C13-C15-C16 120°; C2 on C3 equatorial; C9 on C8 equatorial | 0.181

**C[C@@H](c1ccccc1)[C@@H]1CCC[C@@H]2CCOC[C@H]21**

1: C1-C2-C3-C4 42°; C1-C2-C9-C10 -67°; C2 on C9 equatorial; C14 on C13 equatorial; C17 on C18 equatorial; C12 on C13 equatorial; C9 on C18 equatorial | 0.000
2: C1-C2-C3-C4 -171°; C1-C2-C9-C10 78°; C2 on C9 equatorial; C14 on C13 equatorial; C17 on C18 equatorial; C12 on C13 equatorial; C9 on C18 equatorial | 0.045
3: C1-C2-C3-C4 67°; C1-C2-C9-C10 173°; C2 on C9 equatorial; C14 on C13 equatorial; C17 on C18 equatorial; C12 on C13 equatorial; C9 on C18 equatorial | 0.169
4: C1-C2-C3-C4 45°; C1-C2-C9-C10 -68° | 0.206
5: C1-C2-C3-C4 66°; C1-C2-C9-C10 -179° | 0.208

**C[C@@H](c1ccccc1)[C@@H]1CCC[C@H]2CCOC[C@H]21**

1: C1-C2-C3-C4 50°; C1-C2-C9-C10 -63°; C2 on C9 equatorial; C14 on C13 axial; C17 on C18 equatorial; C12 on C13 equatorial; C9 on C18 axial | 0.000
2: C1-C2-C3-C4 -117°; C1-C2-C9-C10 -179°; C2 on C9 axial; C14 on C13 equatorial; C17 on C18 axial; C12 on C13 axial; C9 on C18 equatorial | 0.028
3: C1-C2-C3-C4 8°; C1-C2-C9-C10 80°; C2 on C9 equatorial; C14 on C13 axial; C17 on C18 equatorial; C12 on C13 equatorial; C9 on C18 axial | 0.088
4: C1-C2-C3-C4 53°; C1-C2-C9-C10 -142°; C2 on C9 equatorial; C14 on C13 axial; C17 on C18 equatorial; C12 on C13 equatorial; C9 on C18 axial | 0.097
5: C1-C2-C3-C4 43°; C1-C2-C9-C10 -63°; C2 on C9 axial; C14 on C13 equatorial; C17 on C18 axial; C12 on C13 axial; C9 on C18 equatorial | 0.152

**C[C@@H](c1ccccc1)[C@H]1CCCCN1**

1: C1-C2-C3-C4 -122°; C1-C2-C9-C10 57°; C2 on C9 equatorial | 0.000
2: C1-C2-C3-C4 42°; C1-C2-C9-C10 166°; C2 on C9 equatorial | 0.052
3: C1-C2-C3-C4 64°; C1-C2-C9-C10 -177°; C2 on C9 equatorial | 0.074
4: C1-C2-C3-C4 -149°; C1-C2-C9-C10 -60°; C2 on C9 equatorial | 0.075
5: C1-C2-C3-C4 27°; C1-C2-C9-C10 -65°; C2 on C9 equatorial | 0.114